Isomers of C13H20N2O2 (calculated, isolated molecules, 298.15 K, ±0.3 kcal/mol)

isomer,ΔH relative to the lowest isomer listed (kcal/mol)
N[C@H]1CCCNCC[C@H]1Oc1cccc(O)c1,0.9
N[C@H]1CCCNCC[C@@H]1Oc1cccc(O)c1,0.0